Heats of reaction, computed (gas phase, 298.15 K, ±0.7 kcal/mol)

reaction: type | ΔH (kcal/mol) | ΔG (kcal/mol)
CC1CCCC(CN)N1 + C → CC1CCCC(C)N1 + CN: exchange of groups with methane | 5.7 | 3.7
CS(=O)(=O)COCOCCc1ccccc1 + ClCl → O=S(=O)(CCl)COCOCCc1ccccc1 + Cl: chlorination of a saturated carbon | -20.9 | -20.2
COCNS(=O)(=O)CC(F)(F)F + ClCl → COCNS(=O)(=O)C(Cl)C(F)(F)F + Cl: chlorination of a saturated carbon | -19.5 | -18.8
C#CCC=COP(=O)(O)O + O → C#CCC=CO + O=P(O)(O)O: hydrolysis of the phosphate | 0.8 | -1.0